# Calculated bond dissociation enthalpies (isolated molecules, 298.15 K, ±0.02 eV)

## NCc1ccc2cccc(Cl)c2c1

{"bond": "C-N", "radicals_formed": "amino radical ([NH2]) + [CH2]c1ccc2cccc(Cl)c2c1", "bond_dissociation_enthalpy_ev": 3.147}
{"bond": "C-C", "radicals_formed": "[CH2]N + Clc1cccc2cc[c]cc12", "bond_dissociation_enthalpy_ev": 4.166}
{"bond": "C-Cl", "radicals_formed": "NCc1ccc2ccc[c]c2c1 + chlorine atom ([Cl])", "bond_dissociation_enthalpy_ev": 4.220}
{"bond": "N-H", "radicals_formed": "[NH]Cc1ccc2cccc(Cl)c2c1 + hydrogen atom ([H])", "bond_dissociation_enthalpy_ev": 4.353}
{"bond": "C-H", "radicals_formed": "N[CH]c1ccc2cccc(Cl)c2c1 + hydrogen atom ([H])", "bond_dissociation_enthalpy_ev": 3.399}
{"bond": "C-H", "radicals_formed": "NCc1[c]cc2cccc(Cl)c2c1 + hydrogen atom ([H])", "bond_dissociation_enthalpy_ev": 4.897}
{"bond": "C-H", "radicals_formed": "NCc1c[c]c2cccc(Cl)c2c1 + hydrogen atom ([H])", "bond_dissociation_enthalpy_ev": 4.899}
{"bond": "C-H", "radicals_formed": "NCc1ccc2[c]ccc(Cl)c2c1 + hydrogen atom ([H])", "bond_dissociation_enthalpy_ev": 4.926}
{"bond": "C-H", "radicals_formed": "NCc1ccc2c[c]cc(Cl)c2c1 + hydrogen atom ([H])", "bond_dissociation_enthalpy_ev": 4.902}
{"bond": "C-H", "radicals_formed": "NCc1ccc2cc[c]c(Cl)c2c1 + hydrogen atom ([H])", "bond_dissociation_enthalpy_ev": 4.959}
{"bond": "C-H", "radicals_formed": "NCc1[c]c2c(Cl)cccc2cc1 + hydrogen atom ([H])", "bond_dissociation_enthalpy_ev": 4.922}

## NCc1ccc2cccc(N)c2c1

{"bond": "C-N", "radicals_formed": "amino radical ([NH2]) + [CH2]c1ccc2cccc(N)c2c1", "bond_dissociation_enthalpy_ev": 3.128}
{"bond": "C-C", "radicals_formed": "[CH2]N + Nc1cccc2cc[c]cc12", "bond_dissociation_enthalpy_ev": 4.152}
{"bond": "C-N", "radicals_formed": "NCc1ccc2ccc[c]c2c1 + amino radical ([NH2])", "bond_dissociation_enthalpy_ev": 4.505}
{"bond": "N-H", "radicals_formed": "[NH]Cc1ccc2cccc(N)c2c1 + hydrogen atom ([H])", "bond_dissociation_enthalpy_ev": 4.327}
{"bond": "C-H", "radicals_formed": "N[CH]c1ccc2cccc(N)c2c1 + hydrogen atom ([H])", "bond_dissociation_enthalpy_ev": 3.425}
{"bond": "C-H", "radicals_formed": "NCc1[c]cc2cccc(N)c2c1 + hydrogen atom ([H])", "bond_dissociation_enthalpy_ev": 4.878}
{"bond": "C-H", "radicals_formed": "NCc1c[c]c2cccc(N)c2c1 + hydrogen atom ([H])", "bond_dissociation_enthalpy_ev": 4.894}
{"bond": "C-H", "radicals_formed": "NCc1ccc2[c]ccc(N)c2c1 + hydrogen atom ([H])", "bond_dissociation_enthalpy_ev": 4.937}
{"bond": "C-H", "radicals_formed": "NCc1ccc2c[c]cc(N)c2c1 + hydrogen atom ([H])", "bond_dissociation_enthalpy_ev": 4.879}
{"bond": "C-H", "radicals_formed": "NCc1ccc2cc[c]c(N)c2c1 + hydrogen atom ([H])", "bond_dissociation_enthalpy_ev": 4.912}
{"bond": "N-H", "radicals_formed": "[NH]c1cccc2ccc(CN)cc12 + hydrogen atom ([H])", "bond_dissociation_enthalpy_ev": 3.756}
{"bond": "C-H", "radicals_formed": "NCc1[c]c2c(N)cccc2cc1 + hydrogen atom ([H])", "bond_dissociation_enthalpy_ev": 4.830}

## NCc1ccc2cccc(O)c2c1

{"bond": "C-N", "radicals_formed": "amino radical ([NH2]) + [CH2]c1ccc2cccc(O)c2c1", "bond_dissociation_enthalpy_ev": 3.138}
{"bond": "C-C", "radicals_formed": "[CH2]N + Oc1cccc2cc[c]cc12", "bond_dissociation_enthalpy_ev": 4.153}
{"bond": "C-O", "radicals_formed": "NCc1ccc2ccc[c]c2c1 + hydroxyl radical ([OH])", "bond_dissociation_enthalpy_ev": 4.850}
{"bond": "N-H", "radicals_formed": "[NH]Cc1ccc2cccc(O)c2c1 + hydrogen atom ([H])", "bond_dissociation_enthalpy_ev": 4.350}
{"bond": "C-H", "radicals_formed": "N[CH]c1ccc2cccc(O)c2c1 + hydrogen atom ([H])", "bond_dissociation_enthalpy_ev": 3.419}
{"bond": "C-H", "radicals_formed": "NCc1[c]cc2cccc(O)c2c1 + hydrogen atom ([H])", "bond_dissociation_enthalpy_ev": 4.878}
{"bond": "C-H", "radicals_formed": "NCc1c[c]c2cccc(O)c2c1 + hydrogen atom ([H])", "bond_dissociation_enthalpy_ev": 4.896}
{"bond": "C-H", "radicals_formed": "NCc1ccc2[c]ccc(O)c2c1 + hydrogen atom ([H])", "bond_dissociation_enthalpy_ev": 4.939}
{"bond": "C-H", "radicals_formed": "NCc1ccc2c[c]cc(O)c2c1 + hydrogen atom ([H])", "bond_dissociation_enthalpy_ev": 4.889}
{"bond": "C-H", "radicals_formed": "NCc1ccc2cc[c]c(O)c2c1 + hydrogen atom ([H])", "bond_dissociation_enthalpy_ev": 4.922}
{"bond": "O-H", "radicals_formed": "NCc1ccc2cccc([O])c2c1 + hydrogen atom ([H])", "bond_dissociation_enthalpy_ev": 3.523}
{"bond": "C-H", "radicals_formed": "NCc1[c]c2c(O)cccc2cc1 + hydrogen atom ([H])", "bond_dissociation_enthalpy_ev": 4.856}

## NCc1ccc2cccc(S)c2c1

{"bond": "C-N", "radicals_formed": "amino radical ([NH2]) + [CH2]c1ccc2cccc(S)c2c1", "bond_dissociation_enthalpy_ev": 3.140}
{"bond": "C-C", "radicals_formed": "[CH2]N + Sc1cccc2cc[c]cc12", "bond_dissociation_enthalpy_ev": 4.149}
{"bond": "C-S", "radicals_formed": "NCc1ccc2ccc[c]c2c1 + sulfanyl radical ([SH])", "bond_dissociation_enthalpy_ev": 3.804}
{"bond": "N-H", "radicals_formed": "[NH]Cc1ccc2cccc(S)c2c1 + hydrogen atom ([H])", "bond_dissociation_enthalpy_ev": 4.353}
{"bond": "C-H", "radicals_formed": "N[CH]c1ccc2cccc(S)c2c1 + hydrogen atom ([H])", "bond_dissociation_enthalpy_ev": 3.393}
{"bond": "C-H", "radicals_formed": "NCc1[c]cc2cccc(S)c2c1 + hydrogen atom ([H])", "bond_dissociation_enthalpy_ev": 4.893}
{"bond": "C-H", "radicals_formed": "NCc1c[c]c2cccc(S)c2c1 + hydrogen atom ([H])", "bond_dissociation_enthalpy_ev": 4.892}
{"bond": "C-H", "radicals_formed": "NCc1ccc2[c]ccc(S)c2c1 + hydrogen atom ([H])", "bond_dissociation_enthalpy_ev": 4.911}
{"bond": "C-H", "radicals_formed": "NCc1ccc2c[c]cc(S)c2c1 + hydrogen atom ([H])", "bond_dissociation_enthalpy_ev": 4.893}
{"bond": "C-H", "radicals_formed": "NCc1ccc2cc[c]c(S)c2c1 + hydrogen atom ([H])", "bond_dissociation_enthalpy_ev": 4.914}
{"bond": "S-H", "radicals_formed": "NCc1ccc2cccc([S])c2c1 + hydrogen atom ([H])", "bond_dissociation_enthalpy_ev": 3.388}
{"bond": "C-H", "radicals_formed": "NCc1[c]c2c(S)cccc2cc1 + hydrogen atom ([H])", "bond_dissociation_enthalpy_ev": 4.833}